Acidities of CN(C)C1CCN(C(F)(F)F)C(=O)C1 (calculated, gas phase, 298.15 K, from a machine-learned potential, ±2 kJ/mol)

ion formed,atom,deprotonation enthalpy (kJ/mol)
CN(C)C1[CH-]C(=O)N(C(F)(F)F)CC1,C,1497.3